# Acidities (calculated, isolated molecules, 298.15 K, machine-learned potential, ±0.6 kcal/mol)

## Clc1ccc(-c2ccccc2)[nH]1

ion formed               atom  deprotonation enthalpy (kcal/mol)
Clc1ccc(-c2ccccc2)[n-]1  N     338.5

## CCc1ccc2ccc(OC(C)=O)cc2n1

ion formed                      atom  deprotonation enthalpy (kcal/mol)
[CH2-]C(=O)Oc1ccc2ccc(CC)nc2c1  C     358.6

## c1cc2c(nn1)CC1NCCCC1C2

ion formed                 atom  deprotonation enthalpy (kcal/mol)
c1cc2c(nn1)CC1[N-]CCCC1C2  N     379.8